# Conformers (calculated, gas phase, atoms numbered as in the SMILES, hydrogens last, from a machine-learned potential, ±0.4 kJ/mol)

## COC(=O)[C@H]1C[C@@]2(/C=N/OP(C)C)CNC[C@H](OC)[C@H]2N1

conformer	shape	energy above the lowest (kJ/mol)
1	C1-O2-C3-O4 0°; O2-C3-C5-C6 -142°; C6-C7-C8-N9 114°; C8-N9-O10-P11 180°; N9-O10-P11-C12 -85°; C6 on C7 axial; C8 on C7 equatorial; O18 on C17 equatorial; N21 on C20 equatorial	0.0
2	C1-O2-C3-O4 0°; O2-C3-C5-C6 -135°; C6-C7-C8-N9 67°; C8-N9-O10-P11 -180°; N9-O10-P11-C12 -172°; C6 on C7 axial; C8 on C7 equatorial; O18 on C17 equatorial; N21 on C20 equatorial	3.3
3	C1-O2-C3-O4 1°; O2-C3-C5-C6 67°; C6-C7-C8-N9 114°; C8-N9-O10-P11 180°; N9-O10-P11-C12 -175°; C6 on C7 axial; C8 on C7 equatorial; O18 on C17 equatorial; N21 on C20 equatorial	7.1
4	C1-O2-C3-O4 1°; O2-C3-C5-C6 88°; C6-C7-C8-N9 112°; C8-N9-O10-P11 -179°; N9-O10-P11-C12 49°	7.8

## CN/C(=C(/F)NO)c1nnn[nH]1

conformer	shape	energy above the lowest (kJ/mol)
1	C1-N2-C3-C4 103°; C3-C4-N6-O7 -119°; C4-N6-O7-H18 -120°; N2-C3-C8-N9 -4°	0.0
2	C1-N2-C3-C4 -98°; C3-C4-N6-O7 -39°; C4-N6-O7-H18 45°; N2-C3-C8-N9 6°	8.8
3	C1-N2-C3-C4 98°; C3-C4-N6-O7 131°; C4-N6-O7-H18 -60°; N2-C3-C8-N9 -4°	14.4

## CN/C(=C(\F)NO)c1nnn[nH]1

conformer	shape	energy above the lowest (kJ/mol)
1	C1-N2-C3-C4 98°; C3-C4-N6-O7 -123°; C4-N6-O7-H18 -118°; N2-C3-C8-N9 166°; hydrogen bond N6-H···N9 2.06 Å	0.0
2	C1-N2-C3-C4 -86°; C3-C4-N6-O7 -132°; C4-N6-O7-H18 -117°; N2-C3-C8-N9 -179°; hydrogen bond N6-H···N9 2.05 Å	4.4
3	C1-N2-C3-C4 -98°; C3-C4-N6-O7 -65°; C4-N6-O7-H18 90°; N2-C3-C8-N9 -168°; hydrogen bond O7-H···N9 1.90 Å	6.1
4	C1-N2-C3-C4 -28°; C3-C4-N6-O7 110°; C4-N6-O7-H18 51°; N2-C3-C8-N9 -7°; hydrogen bond N2-H···N9 2.20 Å	7.8

## OCC/C=C\c1cccc([SiH3])c1

conformer	shape	energy above the lowest (kJ/mol)
1	H13-O1-C2-C3 48°; O1-C2-C3-C4 -66°; C2-C3-C4-C5 118°; C4-C5-C6-C7 -138°	0.0
2	H13-O1-C2-C3 -178°; O1-C2-C3-C4 67°; C2-C3-C4-C5 -117°; C4-C5-C6-C7 -136°	0.4
3	H13-O1-C2-C3 -177°; O1-C2-C3-C4 67°; C2-C3-C4-C5 -117°; C4-C5-C6-C7 44°	1.2
4	H13-O1-C2-C3 176°; O1-C2-C3-C4 -65°; C2-C3-C4-C5 -139°; C4-C5-C6-C7 142°	2.0
5	H13-O1-C2-C3 61°; O1-C2-C3-C4 179°; C2-C3-C4-C5 -109°; C4-C5-C6-C7 -141°	3.2

## CSCNC(=O)NCOC(C)=O

conformer	shape	energy above the lowest (kJ/mol)
1	C1-S2-C3-N4 -64°; S2-C3-N4-C5 98°; C3-N4-C5-O6 14°; N4-C5-N7-C8 169°; C5-N7-C8-O9 -81°	0.0
2	C1-S2-C3-N4 65°; S2-C3-N4-C5 -98°; C3-N4-C5-O6 -9°; N4-C5-N7-C8 -3°; C5-N7-C8-O9 -66°	4.9
3	C1-S2-C3-N4 66°; S2-C3-N4-C5 -99°; C3-N4-C5-O6 -12°; N4-C5-N7-C8 167°; C5-N7-C8-O9 -79°	11.2
4	C1-S2-C3-N4 -56°; S2-C3-N4-C5 -78°; C3-N4-C5-O6 -160°; N4-C5-N7-C8 171°; C5-N7-C8-O9 -79°	14.8

## CC(=O)O[C@@H]1CC[C@H](OC(F)(F)F)CC1

conformer	shape	energy above the lowest (kJ/mol)
1	C1-C2-O4-C5 -180°; C2-O4-C5-C6 -158°; C7-C8-O9-C10 132°; C8-O9-C10-F11 178°; O4 on C5 equatorial; O9 on C8 axial	0.0
2	C1-C2-O4-C5 180°; C2-O4-C5-C6 -81°; C7-C8-O9-C10 137°; C8-O9-C10-F11 58°; O4 on C5 axial; O9 on C8 equatorial	0.2
3	C1-C2-O4-C5 -179°; C2-O4-C5-C6 -157°; C7-C8-O9-C10 173°; C8-O9-C10-F11 -161°; O4 on C5 equatorial; O9 on C8 axial	2.7
4	C1-C2-O4-C5 -180°; C2-O4-C5-C6 -158°; C7-C8-O9-C10 67°; C8-O9-C10-F11 42°; O4 on C5 axial; O9 on C8 equatorial	3.4
5	C1-C2-O4-C5 -178°; C2-O4-C5-C6 64°; C7-C8-O9-C10 67°; C8-O9-C10-F11 -79°; O4 on C5 equatorial; O9 on C8 axial	16.4